# Isomers, calculated (gas phase, 298.15 K)

## C17H29F2N3O2 (±1.4 kJ/mol)

{"isomer": "CN([C@H]1OCNCC[C@H]2CCO[C@@H]21)[C@]12CCC[C@H](C(F)F)[C@H]1NC2", "delta_h_relative_to_the_lowest_isomer_listed_kj_per_mol": 0}
{"isomer": "CN([C@H]1OCNCC[C@H]2CCO[C@H]21)[C@]12CCC[C@H](C(F)F)[C@H]1NC2", "delta_h_relative_to_the_lowest_isomer_listed_kj_per_mol": 8}
{"isomer": "CN([C@H]1OCNCC[C@H]2CCO[C@H]21)[C@]12CCC[C@@H](C(F)F)[C@H]1NC2", "delta_h_relative_to_the_lowest_isomer_listed_kj_per_mol": 14}
{"isomer": "CN([C@H]1OCNCC[C@H]2CCO[C@@H]21)[C@]12CCC[C@H](C(F)F)[C@@H]1NC2", "delta_h_relative_to_the_lowest_isomer_listed_kj_per_mol": 70}

## C10H13NO (±0.9 kJ/mol)

{"isomer": "N#C[C@H]1CCC(=O)[C@H](C2CC2)C1", "delta_h_relative_to_the_lowest_isomer_listed_kj_per_mol": 0}
{"isomer": "N#C[C@H]1CCC(=O)[C@@H](C2CC2)C1", "delta_h_relative_to_the_lowest_isomer_listed_kj_per_mol": 3}

## C6H6F6O2S (±3 kJ/mol)

{"isomer": "FC(F)(F)O[C@H]1CS[C@H](OC(F)(F)F)C1", "delta_h_relative_to_the_lowest_isomer_listed_kj_per_mol": 0}
{"isomer": "FC(F)(F)OC1(OC(F)(F)F)CCCS1", "delta_h_relative_to_the_lowest_isomer_listed_kj_per_mol": 15}
{"isomer": "CS(=O)(=O)[C@H]1[C@H](C(F)(F)F)[C@@]1(F)C(F)F", "delta_h_relative_to_the_lowest_isomer_listed_kj_per_mol": 181}

## C8H14ClF3N2O (±1 kJ/mol)

{"isomer": "CN(C)[C@]1(Cl)CC[C@](N)(OC(F)(F)F)C1", "delta_h_relative_to_the_lowest_isomer_listed_kj_per_mol": 0}
{"isomer": "CN(C)[C@]1(Cl)CC[C@@](N)(OC(F)(F)F)C1", "delta_h_relative_to_the_lowest_isomer_listed_kj_per_mol": 0}

## C17H27NO2S (±1.3 kJ/mol)

{"isomer": "C/C=C/[C@H]1CCC[C@]1(C#N)C[C@@H](C[C@H]1C[C@H]1C)S(C)(=O)=O", "delta_h_relative_to_the_lowest_isomer_listed_kj_per_mol": 0}
{"isomer": "C/C=C/[C@H]1CCC[C@@]1(C#N)C[C@@H](C[C@@H]1C[C@H]1C)S(C)(=O)=O", "delta_h_relative_to_the_lowest_isomer_listed_kj_per_mol": 5}
{"isomer": "C/C=C/[C@H]1CCC[C@@]1(C#N)C[C@H](C[C@H]1C[C@H]1C)S(C)(=O)=O", "delta_h_relative_to_the_lowest_isomer_listed_kj_per_mol": 7}
{"isomer": "C/C=C/[C@H]1CCC[C@@]1(C#N)C[C@H](C[C@@H]1C[C@@H]1C)S(C)(=O)=O", "delta_h_relative_to_the_lowest_isomer_listed_kj_per_mol": 10}

## C16H26N2O3S (±1.3 kJ/mol)

{"isomer": "O/N=C/[C@H]1CC[C@H]2CC[C@H](/N=C/C[C@]3(S)CCOC3)O[C@@H]2C1", "delta_h_relative_to_the_lowest_isomer_listed_kj_per_mol": 0}
{"isomer": "O/N=C/[C@H]1CC[C@@H]2CC[C@H](/N=C/C[C@@]3(S)CCOC3)O[C@H]2C1", "delta_h_relative_to_the_lowest_isomer_listed_kj_per_mol": 23}
{"isomer": "O/N=C/[C@H]1CC[C@H]2CC[C@@H](/N=C/C[C@@]3(S)CCOC3)O[C@H]2C1", "delta_h_relative_to_the_lowest_isomer_listed_kj_per_mol": 32}
{"isomer": "O/N=C/[C@H]1CC[C@H]2CC[C@H](/N=C\\C[C@@]3(S)CCOC3)O[C@H]2C1", "delta_h_relative_to_the_lowest_isomer_listed_kj_per_mol": 37}

## C11H18F2O7S (±1.3 kJ/mol)

{"isomer": "CO[C@H]1COC[C@H](C(F)(F)C(=O)OCO)C[C@H]1S(C)(=O)=O", "delta_h_relative_to_the_lowest_isomer_listed_kj_per_mol": 0}
{"isomer": "CO[C@H]1COC[C@@H](C(F)(F)C(=O)OCO)C[C@@H]1S(C)(=O)=O", "delta_h_relative_to_the_lowest_isomer_listed_kj_per_mol": 2}
{"isomer": "CO[C@H]1COC[C@@H](C(F)(F)C(=O)OCO)C[C@H]1S(C)(=O)=O", "delta_h_relative_to_the_lowest_isomer_listed_kj_per_mol": 14}
{"isomer": "CO[C@H]1COC[C@H](C(F)(F)C(=O)OCO)C[C@@H]1S(C)(=O)=O", "delta_h_relative_to_the_lowest_isomer_listed_kj_per_mol": 16}

## C13H14F2N4O2 (±1.3 kJ/mol)

{"isomer": "FC(F)[C@@H]1C[C@@H](/N=C/c2ccno2)[C@@H](Nc2ncco2)C1", "delta_h_relative_to_the_lowest_isomer_listed_kj_per_mol": 0}
{"isomer": "FC(F)[C@H]1C[C@@H](/N=C\\c2ccno2)[C@@H](Nc2ncco2)C1", "delta_h_relative_to_the_lowest_isomer_listed_kj_per_mol": 8}
{"isomer": "FC(F)[C@H]1C[C@H](/N=C\\c2ccno2)[C@@H](Nc2ncco2)C1", "delta_h_relative_to_the_lowest_isomer_listed_kj_per_mol": 18}
{"isomer": "FC(F)[C@H]1C[C@@H](/N=C\\c2ccno2)[C@H](Nc2ncco2)C1", "delta_h_relative_to_the_lowest_isomer_listed_kj_per_mol": 20}